# Bond strengths of Cc1cccc(CF)c1 (calculated, isolated molecules, 298.15 K, ±0.5 kcal/mol)

bond	radicals formed	bond dissociation enthalpy (kcal/mol)
C-H	Cc1cccc([CH]F)c1 + hydrogen atom, [H]	87.1
C-H	[CH2]c1cccc(CF)c1 + hydrogen atom, [H]	89.5
C-F	[CH2]c1cccc(C)c1 + fluorine atom, [F]	99.0
C-C	Cc1c[c]ccc1 + [CH2]F	103.1
C-C	methyl radical, [CH3] + FCc1c[c]ccc1	103.2
C-H	Cc1[c]c(CF)ccc1 + hydrogen atom, [H]	112.5
C-H	Cc1c[c]cc(CF)c1 + hydrogen atom, [H]	112.6
C-H	Cc1cc[c]c(CF)c1 + hydrogen atom, [H]	112.8
C-H	Cc1[c]ccc(CF)c1 + hydrogen atom, [H]	112.9